**Geometry and vibrations (calculated, gas phase, Å, at the energy minimum)**

C=C/C=C(\C)C(=O)Cl, C6H7ClO:

Harmonic vibrations (cm^-1): 50, 109, 124, 143, 183, 286, 343, 386, 401, 439, 509, 647, 704, 712, 885, 937, 955, 986, 1015, 1045, 1065, 1166, 1251, 1328, 1367, 1429, 1461, 1484, 1493, 1640, 1690, 1790, 3058, 3119, 3152, 3163, 3187, 3197, 3250
Zero-point energy: 300.0 kJ/mol
Entropy at 298.15 K (vibrations below 60 cm^-1 counted as 60): 392.5 J/(mol K)
Rotational constants (GHz): 2.573, 1.074, 0.761

15
C=C/C=C(\C)C(=O)Cl
Cl 1.57 2.82 -0.25
H -0.19 -2.12 3.03
C -0.76 -0.28 -1.69
H -1.60 0.30 -2.05
C -0.15 -0.99 1.24
C 0.06 0.53 -0.72
C 0.31 0.20 0.56
O 0.40 2.11 -2.44
H -0.76 -1.71 0.70
H -1.13 -1.19 -1.24
H -0.16 -0.54 -2.57
C 0.16 -1.23 2.52
H 0.77 -0.54 3.09
C 0.58 1.77 -1.32
H 0.92 0.87 1.14

FC(F)(F)[C@@H]1C[C@H](Cl)CO1, C5H6ClF3O:

Harmonic vibrations (cm^-1): 45, 71, 144, 226, 254, 257, 313, 404, 425, 488, 536, 584, 680, 710, 816, 843, 934, 957, 982, 1026, 1092, 1105, 1151, 1179, 1213, 1228, 1245, 1286, 1302, 1319, 1344, 1350, 1392, 1431, 1503, 1529, 3044, 3088, 3090, 3115, 3146, 3156
Zero-point energy: 299.1 kJ/mol
Entropy at 298.15 K (vibrations below 60 cm^-1 counted as 60): 397.9 J/(mol K)
Rotational constants (GHz): 2.472, 0.634, 0.587

16
FC(F)(F)[C@@H]1C[C@H](Cl)CO1
H 1.22 -1.20 -2.01
C 1.34 -0.90 0.16
H -1.69 -0.87 0.50
H 0.16 -0.61 1.99
F -1.95 1.61 1.26
H 1.22 0.50 -1.48
C 0.33 -0.15 1.02
H 1.27 -1.97 0.30
H 0.67 0.87 1.18
F -0.77 2.10 -0.48
C -0.93 -0.18 0.14
C -1.59 1.19 0.04
F -2.68 1.15 -0.71
O -0.53 -0.59 -1.16
Cl 3.02 -0.44 0.49
C 0.89 -0.51 -1.24

NC(=O)[C@@H]1CCCC[C@@](F)(C#CC(F)F)[C@H]1F, C11H13F4NO:

Harmonic vibrations (cm^-1): 9, 28, 38, 42, 65, 115, 132, 168, 203, 215, 239, 241, 264, 290, 337, 360, 368, 369, 425, 451, 465, 514, 527, 531, 554, 582, 618, 630, 658, 714, 776, 814, 842, 870, 924, 955, 965, 992, 1009, 1045, 1069, 1102, 1109, 1116, 1126, 1149, 1162, 1174, 1213, 1225, 1250, 1280, 1285, 1324, 1328, 1358, 1374, 1380, 1387, 1396, 1407, 1411, 1414, 1425, 1490, 1493, 1501, 1507, 1633, 1769, 2329, 3018, 3032, 3047, 3050, 3068, 3074, 3081, 3097, 3104, 3110, 3121, 3597, 3734
Zero-point energy: 614.1 kJ/mol
Entropy at 298.15 K (vibrations below 60 cm^-1 counted as 60): 547.8 J/(mol K)
Rotational constants (GHz): 0.738, 0.249, 0.204

30
NC(=O)[C@@H]1CCCC[C@@](F)(C#CC(F)F)[C@H]1F
C -1.62 -0.47 4.54
C -0.85 0.06 -0.24
C 1.51 0.06 0.84
H 2.51 -1.59 -0.10
H 0.78 -0.36 -3.24
H -2.00 -1.45 4.81
F 0.21 -1.91 0.43
H 1.40 1.14 0.74
H 0.56 -1.52 -1.96
F -0.72 -0.08 5.47
H -3.14 1.66 -2.85
N -2.31 1.60 -2.29
C -1.43 0.61 -2.59
H 2.93 -0.64 -2.28
C 2.20 -0.13 -1.65
H 3.48 -0.14 0.06
H -2.29 2.06 -1.40
C -0.52 -0.51 2.11
C -1.01 -0.47 3.21
F -1.37 1.22 0.34
H 1.92 -0.13 1.83
F -2.65 0.41 4.58
C 2.48 -0.50 -0.20
C 0.11 -0.56 0.79
H -1.68 -0.64 -0.35
C -0.27 0.45 -1.60
C 0.80 -0.47 -2.16
H 0.16 1.45 -1.45
O -1.55 -0.09 -3.57
H 2.37 0.94 -1.79

NC(=O)[C@@H]1CCCC[C@](F)(C#CC(F)F)[C@@H]1F, C11H13F4NO:

Harmonic vibrations (cm^-1): 18, 35, 52, 72, 88, 109, 147, 165, 192, 209, 232, 252, 274, 301, 327, 338, 395, 412, 451, 475, 506, 530, 535, 558, 566, 594, 603, 638, 649, 723, 781, 784, 817, 858, 929, 940, 958, 1006, 1032, 1060, 1085, 1091, 1099, 1108, 1126, 1140, 1158, 1188, 1207, 1235, 1254, 1270, 1296, 1321, 1327, 1353, 1375, 1379, 1381, 1386, 1404, 1411, 1415, 1430, 1484, 1497, 1523, 1526, 1643, 1763, 2333, 3041, 3051, 3053, 3062, 3066, 3080, 3099, 3107, 3110, 3116, 3118, 3578, 3704
Zero-point energy: 616.1 kJ/mol
Entropy at 298.15 K (vibrations below 60 cm^-1 counted as 60): 538.9 J/(mol K)
Rotational constants (GHz): 0.720, 0.334, 0.287

30
NC(=O)[C@@H]1CCCC[C@](F)(C#CC(F)F)[C@@H]1F
H -0.19 2.01 -1.21
C 2.21 1.61 0.11
N -2.74 -0.58 0.01
C 1.76 0.24 -0.39
C -0.98 1.03 0.52
C 1.03 -0.61 0.64
H 0.48 0.82 2.08
C -0.77 -3.73 -1.35
H 2.63 -0.34 -0.69
C -0.29 2.23 -0.15
C -0.06 -2.72 -0.57
F -0.81 -0.69 2.15
C 1.07 2.61 0.44
F -0.32 -4.97 -1.06
F 1.94 -1.02 1.61
H -0.96 3.09 -0.08
H 2.83 2.03 -0.67
C -0.05 0.18 1.38
H -0.68 -3.57 -2.42
H 1.12 0.33 -1.26
F -2.10 -3.70 -1.04
H 1.35 3.59 0.04
O -1.48 0.21 -1.70
H -2.72 -0.78 0.99
C -1.74 0.18 -0.51
H -1.72 1.40 1.24
H -3.11 -1.29 -0.60
C 0.46 -1.81 0.01
H 0.98 2.75 1.51
H 2.85 1.48 0.98